# Computed enthalpies of isomers of C5H11FNOP (gas phase, 298.15 K, from a machine-learned potential, ±0.008 eV)

isomer	enthalpy above the lowest of these (eV)
CP(C)C/C(CF)=N/O	0.049
CP(C)C/C(CF)=N\O	0.000